Conformers, computed (isolated molecules, atoms numbered as in the SMILES, hydrogens last, from a machine-learned potential, ±0.1 kcal/mol):

COC(=O)C(F)(F)CO[C@@H]1C[C@@H](F)[C@H](O)[C@H]1F:

conformer: shape | ΔE (kcal/mol)
- 1: C1-O2-C3-O4 -1°; O2-C3-C5-F6 -68°; C3-C5-C8-O9 53°; C5-C8-O9-C10 -161°; C8-O9-C10-C11 -169° | 0.00
- 2: C1-O2-C3-O4 1°; O2-C3-C5-F6 -49°; C3-C5-C8-O9 37°; C5-C8-O9-C10 79°; C8-O9-C10-C11 -163° | 1.25
- 3: C1-O2-C3-O4 0°; O2-C3-C5-F6 107°; C3-C5-C8-O9 59°; C5-C8-O9-C10 -163°; C8-O9-C10-C11 -172° | 1.36
- 4: C1-O2-C3-O4 0°; O2-C3-C5-F6 121°; C3-C5-C8-O9 55°; C5-C8-O9-C10 95°; C8-O9-C10-C11 -161°; hydrogen bond O15-H···O9 2.11 Å | 1.52
- 5: C1-O2-C3-O4 1°; O2-C3-C5-F6 -171°; C3-C5-C8-O9 40°; C5-C8-O9-C10 82°; C8-O9-C10-C11 -168° | 1.84

COC(=O)C(F)(F)c1n[nH]nc1O[C@@H]1CCC[C@@H]2CCCC[C@H]21:

- 1: C1-O2-C3-O4 -2°; O2-C3-C5-F6 127°; C3-C5-C8-N9 -152°; N11-C12-O13-C14 1°; C12-O13-C14-C15 -83°; O13 on C14 equatorial; C19 on C18 equatorial; C22 on C23 equatorial; C17 on C18 equatorial; C14 on C23 equatorial | 0.00
- 2: C1-O2-C3-O4 -2°; O2-C3-C5-F6 42°; C3-C5-C8-N9 -2°; N11-C12-O13-C14 -3°; C12-O13-C14-C15 -80°; O13 on C14 equatorial; C19 on C18 equatorial; C22 on C23 equatorial; C17 on C18 equatorial; C14 on C23 equatorial | 0.20
- 3: C1-O2-C3-O4 3°; O2-C3-C5-F6 -154°; C3-C5-C8-N9 -7°; N11-C12-O13-C14 6°; C12-O13-C14-C15 -85°; O13 on C14 equatorial; C19 on C18 equatorial; C22 on C23 equatorial; C17 on C18 equatorial; C14 on C23 equatorial | 0.27
- 4: C1-O2-C3-O4 0°; O2-C3-C5-F6 -175°; C3-C5-C8-N9 144°; N11-C12-O13-C14 -5°; C12-O13-C14-C15 68°; O13 on C14 equatorial; C19 on C18 equatorial; C22 on C23 equatorial; C17 on C18 equatorial; C14 on C23 equatorial | 2.02

COC(=O)C(F)(F)c1n[nH]nc1O[C@@H]1CCC[C@H]2CCCC[C@H]21:

- 1: C1-O2-C3-O4 3°; O2-C3-C5-F6 -42°; C3-C5-C8-N9 1°; N11-C12-O13-C14 9°; C12-O13-C14-C15 -162°; O13 on C14 axial; C19 on C18 equatorial; C22 on C23 axial; C17 on C18 axial; C14 on C23 equatorial | 0.00
- 2: C1-O2-C3-O4 2°; O2-C3-C5-F6 -156°; C3-C5-C8-N9 -3°; N11-C12-O13-C14 6°; C12-O13-C14-C15 -85°; O13 on C14 equatorial; C19 on C18 axial; C22 on C23 equatorial; C17 on C18 equatorial; C14 on C23 axial | 0.09
- 3: C1-O2-C3-O4 3°; O2-C3-C5-F6 -36°; C3-C5-C8-N9 -12°; N11-C12-O13-C14 -139°; C12-O13-C14-C15 -179°; O13 on C14 axial; C19 on C18 equatorial; C22 on C23 axial; C17 on C18 axial; C14 on C23 equatorial | 2.04
- 4: C1-O2-C3-O4 -3°; O2-C3-C5-F6 151°; C3-C5-C8-N9 14°; N11-C12-O13-C14 133°; C12-O13-C14-C15 -58°; O13 on C14 axial; C19 on C18 equatorial; C22 on C23 axial; C17 on C18 axial; C14 on C23 equatorial | 2.51
- 5: C1-O2-C3-O4 -4°; O2-C3-C5-F6 57°; C3-C5-C8-N9 159°; N11-C12-O13-C14 73°; C12-O13-C14-C15 54°; O13 on C14 equatorial; C19 on C18 axial; C22 on C23 equatorial; C17 on C18 equatorial; C14 on C23 axial | 2.52

COC(=O)C(F)(F)c1nc(C(C)C)n(/C=C/[C@@H]2CCCN2)n1:

- 1: C1-O2-C3-O4 -2°; O2-C3-C5-F6 42°; C3-C5-C8-N9 179°; N9-C10-C11-C12 -25°; C10-N14-C15-C16 -179° | 0.00
- 2: C1-O2-C3-O4 4°; O2-C3-C5-F6 -145°; C3-C5-C8-N9 -22°; N9-C10-C11-C12 116°; C10-N14-C15-C16 178° | 1.21
- 3: C1-O2-C3-O4 2°; O2-C3-C5-F6 -13°; C3-C5-C8-N9 -42°; N9-C10-C11-C12 23°; C10-N14-C15-C16 179° | 1.57
- 4: C1-O2-C3-O4 3°; O2-C3-C5-F6 -133°; C3-C5-C8-N9 -35°; N9-C10-C11-C12 22°; C10-N14-C15-C16 -176° | 1.82
- 5: C1-O2-C3-O4 0°; O2-C3-C5-F6 113°; C3-C5-C8-N9 52°; N9-C10-C11-C12 24°; C10-N14-C15-C16 -175° | 1.87

COC(=O)C(F)(F)c1nc(C(C)C)n(/C=C\[C@@H]2CCCN2)n1:

- 1: C1-O2-C3-O4 -2°; O2-C3-C5-F6 132°; C3-C5-C8-N9 42°; N9-C10-C11-C12 -29°; C10-N14-C15-C16 -153° | 0.00
- 2: C1-O2-C3-O4 0°; O2-C3-C5-F6 -39°; C3-C5-C8-N9 171°; N9-C10-C11-C12 121°; C10-N14-C15-C16 134° | 0.32
- 3: C1-O2-C3-O4 -3°; O2-C3-C5-F6 44°; C3-C5-C8-N9 173°; N9-C10-C11-C12 23°; C10-N14-C15-C16 -167° | 0.51
- 4: C1-O2-C3-O4 -1°; O2-C3-C5-F6 122°; C3-C5-C8-N9 46°; N9-C10-C11-C12 125°; C10-N14-C15-C16 144° | 1.33
- 5: C1-O2-C3-O4 1°; O2-C3-C5-F6 -119°; C3-C5-C8-N9 -48°; N9-C10-C11-C12 -105°; C10-N14-C15-C16 -154° | 1.78

COC(=O)C(F)(F)c1nn(C(C)C)c(N)c1F:

- 1: C1-O2-C3-O4 -3°; O2-C3-C5-F6 40°; C3-C5-C8-N9 0°; N9-N10-C11-C12 50°; N10-C14-N15-H28 148° | 0.00
- 2: C1-O2-C3-O4 -3°; O2-C3-C5-F6 44°; C3-C5-C8-N9 -8°; N9-N10-C11-C12 59°; N10-C14-N15-H28 -120° | 0.07
- 3: C1-O2-C3-O4 -1°; O2-C3-C5-F6 -177°; C3-C5-C8-N9 91°; N9-N10-C11-C12 -51°; N10-C14-N15-H28 85° | 1.26
- 4: C1-O2-C3-O4 0°; O2-C3-C5-F6 -5°; C3-C5-C8-N9 -73°; N9-N10-C11-C12 55°; N10-C14-N15-H28 -102° | 1.59
- 5: C1-O2-C3-O4 2°; O2-C3-C5-F6 -173°; C3-C5-C8-N9 -163°; N9-N10-C11-C12 59°; N10-C14-N15-H28 140° | 1.63